Computed positions (Å) and forces (eV/Å, ±0.009), distorted molecules. Atoms in the order of the SMILES, hydrogens last

# Cc1ccc([C@H]2C(=O)N[C@@H]2F)cc1

Energy above the relaxed shape: 0.663 eV

C1: at (1.021, 3.614, 0.789); force (-0.011, 0.024, 0.013)
C2: at (0.572, 2.246, 0.365); force (0.012, -0.023, -0.004)
C3: at (1.433, 1.375, -0.294); force (-0.026, -0.025, 0.006)
C4: at (1.021, 0.098, -0.675); force (0.009, 0.091, 0.027)
C5: at (-0.274, -0.329, -0.401); force (0.138, 0.057, -0.244)
C6: at (-0.760, -1.690, -0.805); force (0.107, 0.257, 1.257)
C7: at (0.295, -2.782, -1.073); force (-0.558, 0.090, 0.605)
O8: at (1.245, -2.915, -1.790); force (-0.054, -0.035, -0.098)
N9: at (-0.249, -3.582, -0.094); force (-0.567, 0.735, 1.355)
C10: at (-1.242, -2.598, 0.436); force (-0.179, -3.602, -10.258)
F11: at (-2.530, -3.110, 0.134); force (0.781, 0.611, 1.076)
C12: at (-1.145, 0.541, 0.257); force (-0.005, 0.030, 0.013)
C13: at (-0.727, 1.808, 0.636); force (0.007, -0.003, -0.011)
H14: at (1.148, 3.665, 1.871); force (0.002, -0.003, -0.007)
H15: at (1.972, 3.874, 0.328); force (0.001, 0.000, 0.001)
H16: at (0.288, 4.371, 0.510); force (0.006, -0.004, 0.000)
H17: at (2.441, 1.695, -0.520); force (0.015, 0.005, 0.000)
H18: at (1.704, -0.558, -1.195); force (0.000, -0.013, -0.010)
H19: at (-1.504, -1.641, -1.600); force (-0.153, -0.119, 0.222)
H20: at (0.055, -4.455, 0.305); force (0.148, -0.033, -0.030)
H21: at (-1.179, -2.282, 1.335); force (0.331, 1.957, 6.083)
H22: at (-2.160, 0.225, 0.468); force (-0.006, 0.003, -0.003)
H23: at (-1.418, 2.470, 1.141); force (-0.001, -0.002, 0.007)

# C=C(/C=C\CF)CF

Energy above the relaxed shape: 5.916 eV

C1: at (-1.407, 0.522, -0.646); force (-1.382, -3.200, -2.187)
C2: at (-0.322, 0.821, 0.070); force (-2.121, -4.775, -4.498)
C3: at (0.964, 0.242, -0.176); force (1.345, 13.023, 0.796)
C4: at (1.479, -0.842, -0.306); force (-1.734, -9.636, 0.949)
C5: at (0.311, -1.975, -0.138); force (19.635, -0.425, -10.201)
F6: at (0.884, -3.099, 0.397); force (1.711, -1.758, 1.616)
C7: at (-0.565, 1.671, 1.054); force (-0.501, 10.089, 3.773)
F8: at (-1.899, 2.277, 1.114); force (0.681, -1.815, 0.226)
H9: at (-1.238, -0.247, -1.486); force (-0.496, 1.366, 1.143)
H10: at (-2.497, 0.687, -0.360); force (1.962, 0.376, -0.509)
H11: at (1.807, 1.108, -0.202); force (-1.862, -1.274, -0.079)
H12: at (2.518, -1.026, -0.448); force (0.191, -0.713, -0.136)
H13: at (0.265, -2.339, -1.151); force (-0.893, 0.466, -0.971)
H14: at (-0.442, -2.071, 0.209); force (-17.035, 1.033, 8.001)
H15: at (-0.280, 1.424, 2.048); force (0.154, -0.165, 0.832)
H16: at (-0.117, 2.763, 0.720); force (0.343, -2.587, 1.244)

# CC(=O)O[C@H]1CCC[C@H](P(C)(C)=O)C1

Energy above the relaxed shape: 2.266 eV

C1: at (1.719, -2.752, -2.384); force (1.646, 2.234, 1.308)
C2: at (1.538, -2.529, -0.880); force (0.798, 4.137, -4.081)
O3: at (1.160, -3.322, -0.134); force (-1.069, -2.722, 3.343)
O4: at (1.763, -1.176, -0.643); force (-0.180, -0.790, 1.267)
C5: at (1.584, -0.765, 0.813); force (-1.127, -4.131, -1.876)
C6: at (2.376, 0.385, 1.010); force (2.236, 3.989, 3.029)
C7: at (1.835, 1.619, 0.294); force (4.540, -0.959, -4.912)
C8: at (0.480, 1.848, 0.536); force (-7.382, 1.969, 1.799)
C9: at (-0.453, 0.558, 0.251); force (1.332, 2.155, 1.127)
P10: at (-2.147, 0.868, 0.651); force (-2.433, 1.845, 4.605)
C11: at (-3.072, -0.598, 0.172); force (-0.040, 1.222, -2.578)
C12: at (-2.768, 2.175, -0.467); force (1.043, -0.379, -0.366)
O13: at (-2.375, 1.217, 2.165); force (0.703, -0.811, -3.712)
C14: at (0.099, -0.585, 1.045); force (0.649, 0.559, 0.632)
H15: at (1.696, -3.789, -2.530); force (-0.225, -1.242, -0.726)
H16: at (0.973, -2.140, -2.896); force (0.078, -0.465, -0.111)
H17: at (2.735, -2.309, -2.603); force (-1.123, -0.661, -0.162)
H18: at (1.952, -1.666, 1.334); force (-0.246, 0.598, 0.216)
H19: at (2.360, 0.685, 2.141); force (-0.199, -0.793, -1.588)
H20: at (3.459, 0.260, 0.839); force (-0.576, -0.206, -0.345)
H21: at (2.065, 1.389, -0.930); force (-0.819, 0.666, 2.996)
H22: at (2.427, 2.517, 0.470); force (0.178, -0.180, 0.278)
H23: at (-0.107, 2.751, 0.034); force (1.920, -1.610, 0.400)
H24: at (0.294, 2.163, 1.653); force (0.384, -0.937, -1.654)
H25: at (-0.495, 0.392, -0.789); force (0.540, -0.482, -1.522)
H26: at (-4.151, -0.495, 0.218); force (-0.010, 0.370, 0.274)
H27: at (-2.771, -1.363, 0.795); force (0.580, -1.799, 1.176)
H28: at (-2.832, -0.827, -0.900); force (-0.085, -0.081, 0.883)
H29: at (-3.818, 2.319, -0.365); force (-0.876, -0.200, 0.455)
H30: at (-2.311, 3.142, -0.189); force (0.070, -0.535, -0.560)
H31: at (-2.625, 1.832, -1.517); force (0.318, 0.676, 0.550)
H32: at (-0.412, -1.468, 0.779); force (-0.437, -1.274, 0.026)
H33: at (-0.037, -0.365, 2.113); force (-0.188, -0.163, -0.169)